Bond dissociation enthalpy by substituent (computed, isolated molecules, 298.15 K, from a machine-learned potential, ±0.02 eV)

substituent,molecule,product,bond dissociation enthalpy (eV)
phenyl,C#Cc1cc(-c2ccccc2)n[nH]1,C#Cc1[c]c(-c2ccccc2)n[nH]1 + [H],5.235
4-fluorophenyl,C#Cc1cc(-c2ccc(F)cc2)n[nH]1,C#Cc1[c]c(-c2ccc(F)cc2)n[nH]1 + [H],5.236
cyclopropyl,C#Cc1cc(C2CC2)n[nH]1,C#Cc1[c]c(C2CC2)n[nH]1 + [H],5.248
benzyl,C#Cc1cc(Cc2ccccc2)n[nH]1,C#Cc1[c]c(Cc2ccccc2)n[nH]1 + [H],5.263
cyano,C#Cc1cc(C#N)n[nH]1,C#Cc1[c]c(C#N)n[nH]1 + [H],5.324